Computed bonds broken and formed (gas phase, 298.15 K, bond dissociation enthalpies in kJ/mol, ±2 kJ/mol)

C=CC=C(C=O)CF + O (water) → O=CO (formic acid) + C=CC=CCF
Broken: C-C in C=CC=C(C=O)CF 405.5, O-H in O (water) 496.4
Formed: C-O in O=CO (formic acid) 456.8, C-H in C=CC=CCF 464.1
ΔH = 901.9 - 920.9 = -19.0 kJ/mol